Conformers (calculated, gas phase, atoms numbered as in the SMILES, hydrogens last, ±0.1 kcal/mol)

O=C(O[C@H]1CNCN[C@@]2(C(F)F)CSC[C@H]12)c1ccccc1

conformer: shape | relative energy (kcal/mol)
1: O1-C2-O3-C4 1°; C2-O3-C4-C5 128°; N8-C9-C10-F11 48°; O1-C2-C17-C18 -1° | 0.00
2: O1-C2-O3-C4 -2°; C2-O3-C4-C5 84°; N8-C9-C10-F11 55°; O1-C2-C17-C18 0° | 0.95
3: O1-C2-O3-C4 -1°; C2-O3-C4-C5 78°; N8-C9-C10-F11 49°; O1-C2-C17-C18 179° | 1.51
4: O1-C2-O3-C4 -2°; C2-O3-C4-C5 83°; N8-C9-C10-F11 54°; O1-C2-C17-C18 -179° | 1.54
5: O1-C2-O3-C4 0°; C2-O3-C4-C5 117°; N8-C9-C10-F11 169°; O1-C2-C17-C18 -1° | 2.01

O=C(O[C@H]1CNCN[C@@]2(C(F)F)CSC[C@@H]12)c1ccccc1

1: O1-C2-O3-C4 -4°; C2-O3-C4-C5 133°; N8-C9-C10-F11 -65°; O1-C2-C17-C18 3° | 0.00
2: O1-C2-O3-C4 0°; C2-O3-C4-C5 84°; N8-C9-C10-F11 -179°; O1-C2-C17-C18 178° | 2.21
3: O1-C2-O3-C4 -6°; C2-O3-C4-C5 130°; N8-C9-C10-F11 173°; O1-C2-C17-C18 -178° | 2.81
4: O1-C2-O3-C4 -2°; C2-O3-C4-C5 137°; N8-C9-C10-F11 -70°; O1-C2-C17-C18 -176° | 3.35
5: O1-C2-O3-C4 0°; C2-O3-C4-C5 76°; N8-C9-C10-F11 -56°; O1-C2-C17-C18 -6° | 4.96